## Calculated conformers (gas phase, atoms numbered as in the SMILES, hydrogens last, ±0.1 kcal/mol)

### CO[C@@H]1CCCC[C@@H]1[P@](C)CS(=O)(=O)Nc1ccccc1

conformer  shape                                                                                                                                     ΔE (kcal/mol)
1          C1-O2-C3-C4 -67°; C7-C8-P9-C10 63°; C8-P9-C11-S12 -170°; P9-C11-S12-O13 175°; C11-S12-N15-C16 60°; O2 on C3 axial; P9 on C8 equatorial    0.00
2          C1-O2-C3-C4 -67°; C7-C8-P9-C10 -52°; C8-P9-C11-S12 -81°; P9-C11-S12-O13 -179°; C11-S12-N15-C16 -57°; O2 on C3 axial; P9 on C8 equatorial  2.00
3          C1-O2-C3-C4 -76°; C7-C8-P9-C10 62°; C8-P9-C11-S12 -173°; P9-C11-S12-O13 -75°; C11-S12-N15-C16 -54°; O2 on C3 axial; P9 on C8 equatorial   3.73
4          C1-O2-C3-C4 -68°; C7-C8-P9-C10 148°; C8-P9-C11-S12 60°; P9-C11-S12-O13 -164°; C11-S12-N15-C16 53°; O2 on C3 equatorial; P9 on C8 axial    5.00
5          C1-O2-C3-C4 -71°; C7-C8-P9-C10 -176°; C8-P9-C11-S12 -170°; P9-C11-S12-O13 77°; C11-S12-N15-C16 53°; O2 on C3 axial; P9 on C8 equatorial   5.45

### CO[C@@H]1CCCC[C@H]1[P@@](C)CS(=O)(=O)Nc1ccccc1

conformer  shape                                                                                                                                                                        ΔE (kcal/mol)
1          C1-O2-C3-C4 -69°; C7-C8-P9-C10 91°; C8-P9-C11-S12 159°; P9-C11-S12-O13 -176°; C11-S12-N15-C16 -53°; O2 on C3 equatorial; P9 on C8 equatorial                                 0.00
2          C1-O2-C3-C4 -72°; C7-C8-P9-C10 98°; C8-P9-C11-S12 85°; P9-C11-S12-O13 -61°; C11-S12-N15-C16 -55°; O2 on C3 equatorial; P9 on C8 equatorial                                   2.97
3          C1-O2-C3-C4 54°; C7-C8-P9-C10 -170°; C8-P9-C11-S12 -42°; P9-C11-S12-O13 83°; C11-S12-N15-C16 53°; O2 on C3 equatorial; P9 on C8 equatorial                                   3.30
4          C1-O2-C3-C4 -72°; C7-C8-P9-C10 94°; C8-P9-C11-S12 172°; P9-C11-S12-O13 -176°; C11-S12-N15-C16 106°; O2 on C3 equatorial; P9 on C8 equatorial                                 5.31
5          C1-O2-C3-C4 -72°; C7-C8-P9-C10 80°; C8-P9-C11-S12 74°; P9-C11-S12-O13 51°; C11-S12-N15-C16 -177°; O2 on C3 equatorial; P9 on C8 equatorial; hydrogen bond N15-H···O2 1.95 Å  5.32

### CO[C@@H]1CCCC[C@H]1Sc1nonc1CCO

conformer  shape                                                                                                                                                                           ΔE (kcal/mol)
1          C1-O2-C3-C4 -58°; C7-C8-S9-C10 -150°; C8-S9-C10-N11 43°; N13-C14-C15-C16 -92°; C14-C15-C16-O17 -71°; O2 on C3 equatorial; S9 on C8 equatorial; hydrogen bond O17-H···O2 2.00 Å  0.00
2          C1-O2-C3-C4 -74°; C7-C8-S9-C10 -73°; C8-S9-C10-N11 -1°; N13-C14-C15-C16 -8°; C14-C15-C16-O17 65°; O2 on C3 equatorial; S9 on C8 equatorial; hydrogen bond O17-H···N13 2.23 Å    0.30
3          C1-O2-C3-C4 -84°; C7-C8-S9-C10 64°; C8-S9-C10-N11 4°; N13-C14-C15-C16 -7°; C14-C15-C16-O17 64°; O2 on C3 equatorial; S9 on C8 equatorial; hydrogen bond O17-H···N13 2.22 Å      0.69
4          C1-O2-C3-C4 -84°; C7-C8-S9-C10 -90°; C8-S9-C10-N11 72°; N13-C14-C15-C16 -143°; C14-C15-C16-O17 52°; O2 on C3 equatorial; S9 on C8 equatorial; hydrogen bond O17-H···O2 1.87 Å   0.78
5          C1-O2-C3-C4 -75°; C7-C8-S9-C10 86°; C8-S9-C10-N11 -65°; N13-C14-C15-C16 -99°; C14-C15-C16-O17 -56°; O2 on C3 equatorial; S9 on C8 equatorial                                    1.62

### CO[C@@H]1CCCC[C@@H]2[C@H](C1)C[C@@H]2C(=O)Nc1cnccn1

conformer  shape                                                                                ΔE (kcal/mol)
1          C1-O2-C3-C4 -64°; C11-C12-C13-O14 -23°; C12-C13-N15-C16 175°; C13-N15-C16-C17 1°     0.00
2          C1-O2-C3-C4 -63°; C11-C12-C13-O14 -18°; C12-C13-N15-C16 172°; C13-N15-C16-C17 8°     0.03
3          C1-O2-C3-C4 -168°; C11-C12-C13-O14 -19°; C12-C13-N15-C16 174°; C13-N15-C16-C17 6°    0.07
4          C1-O2-C3-C4 -64°; C11-C12-C13-O14 175°; C12-C13-N15-C16 -178°; C13-N15-C16-C17 1°    1.81
5          C1-O2-C3-C4 -62°; C11-C12-C13-O14 -172°; C12-C13-N15-C16 -179°; C13-N15-C16-C17 -3°  2.24

### CO[C@@H]1CCCC[C@@H]2[C@H](C1)C[C@H]2C(=O)Nc1cnccn1

conformer  shape                                                                               ΔE (kcal/mol)
1          C1-O2-C3-C4 -65°; C11-C12-C13-O14 16°; C12-C13-N15-C16 -173°; C13-N15-C16-C17 -3°   0.00
2          C1-O2-C3-C4 -168°; C11-C12-C13-O14 21°; C12-C13-N15-C16 -175°; C13-N15-C16-C17 -4°  0.03
3          C1-O2-C3-C4 -161°; C11-C12-C13-O14 20°; C12-C13-N15-C16 -173°; C13-N15-C16-C17 -4°  1.73
4          C1-O2-C3-C4 -161°; C11-C12-C13-O14 87°; C12-C13-N15-C16 174°; C13-N15-C16-C17 4°    2.08
5          C1-O2-C3-C4 -64°; C11-C12-C13-O14 22°; C12-C13-N15-C16 6°; C13-N15-C16-C17 175°     4.53

### CO[C@@H]1CCCC[C@@H]2[C@@H](/C=C/c3ccnnc3)S[C@@H]3CCC[C@]23C1

conformer  shape                                                         ΔE (kcal/mol)
1          C1-O2-C3-C4 -79°; C8-C9-C10-C11 -125°; C10-C11-C12-C13 168°   0.00
2          C1-O2-C3-C4 -158°; C8-C9-C10-C11 -125°; C10-C11-C12-C13 -4°   0.24
3          C1-O2-C3-C4 -151°; C8-C9-C10-C11 -125°; C10-C11-C12-C13 172°  0.31
4          C1-O2-C3-C4 -155°; C8-C9-C10-C11 -125°; C10-C11-C12-C13 16°   1.47
5          C1-O2-C3-C4 64°; C8-C9-C10-C11 -123°; C10-C11-C12-C13 16°     1.52